## Computed proton affinity by substituent (gas phase, 298.15 K, machine-learned potential, ±0.019 eV)

substituent     molecule                 product                      proton affinity (eV)
silyl           C#CCCC([SiH3])=S         C#CCCC([SiH3])=[SH+]         8.760
H               C#CCCC=S                 C#CCCC=[SH+]                 8.543
4-chlorophenyl  C#CCCC(=S)c1ccc(Cl)cc1   C#CCCC(=[SH+])c1ccc(Cl)cc1   9.120
4-cyanophenyl   C#CCCC(=S)c1ccc(C#N)cc1  C#CCCC(=[SH+])c1ccc(C#N)cc1  8.816
ethyl           C#CCCC(=S)CC             C#CCCC(=[SH+])CC             8.928
4-aminophenyl   C#CCCC(=S)c1ccc(N)cc1    C#CCCC(=[SH+])c1ccc(N)cc1    9.765